## Bond dissociation enthalpies of c1n[nH]c2c1CCCC2, calculated (gas phase, 298.15 K, machine-learned potential, ±0.02 eV)

| bond | radicals formed | bond dissociation enthalpy (eV) |
| --- | --- | --- |
| C-H | [c]1n[nH]c2c1CCCC2 + [H] | 5.058 |
| N-H | C1=N[N]C2=C1CCCC2 + [H] | 4.537 |
| C-H | [CH]1CCc2cn[nH]c2C1 + [H] | 4.302 |
| C-H | [CH]1CCc2[nH]ncc2C1 + [H] | 4.297 |
| C-H | [CH]1CCCc2[nH]ncc21 + [H] | 3.862 |
| C-H | [CH]1CCCc2cn[nH]c21 + [H] | 3.769 |